Imine formation with methylamine with CN by substituent, calculated (isolated molecules, 298.15 K, machine-learned potential, ±0.4 kcal/mol):

substituent: molecule | product | reaction enthalpy (kcal/mol)
nitro: O=CCC(=O)[N+](=O)[O-] | CN=CCC(=O)[N+](=O)[O-] + O | -7.9
bromo: O=CCC(=O)Br | CN=CCC(=O)Br + O | -7.3
chloro: O=CCC(=O)Cl | CN=CCC(=O)Cl + O | -7.2
methylsulfonyl: CS(=O)(=O)C(=O)CC=O | CN=CCC(=O)S(C)(=O)=O + O | -7.1
acetamido: CC(=O)NC(=O)CC=O | CN=CCC(=O)NC(C)=O + O | -7.0
H: O=CCC=O | CN=CCC=O + O | -6.6
hydroxy: O=CCC(=O)O | CN=CCC(=O)O + O | -6.4
phenoxy: O=CCC(=O)Oc1ccccc1 | CN=CCC(=O)Oc1ccccc1 + O | -6.3
amino: NC(=O)CC=O | CN=CCC(N)=O + O | -6.1
acetoxy: CC(=O)OC(=O)CC=O | CN=CCC(=O)OC(C)=O + O | -6.0
dimethylamino: CN(C)C(=O)CC=O | CN=CCC(=O)N(C)C + O | -5.9
methylthio: CSC(=O)CC=O | CN=CCC(=O)SC + O | -5.9